**Conformers, computed (gas phase, atoms numbered as in the SMILES, hydrogens last, from a machine-learned potential, ±0.4 kJ/mol)**

CC(=O)NC[C@H](N)CCl

conformer: shape | energy above the lowest (kJ/mol)
- 1: C1-C2-N4-C5 -176°; C2-N4-C5-C6 102°; N4-C5-C6-N7 59°; C5-C6-N7-H17 -170°; C5-C6-C8-Cl9 -176° | 0.0
- 2: C1-C2-N4-C5 174°; C2-N4-C5-C6 97°; N4-C5-C6-N7 56°; C5-C6-N7-H17 -71°; C5-C6-C8-Cl9 -176° | 1.8
- 3: C1-C2-N4-C5 171°; C2-N4-C5-C6 -81°; N4-C5-C6-N7 -63°; C5-C6-N7-H17 -78°; C5-C6-C8-Cl9 65° | 2.1
- 4: C1-C2-N4-C5 -179°; C2-N4-C5-C6 77°; N4-C5-C6-N7 179°; C5-C6-N7-H17 59°; C5-C6-C8-Cl9 59° | 3.0
- 5: C1-C2-N4-C5 -179°; C2-N4-C5-C6 -95°; N4-C5-C6-N7 -174°; C5-C6-N7-H17 -65°; C5-C6-C8-Cl9 -177° | 4.8

CC(=O)NC[C@H](N)CN(C)C

- 1: C1-C2-N4-C5 -179°; C2-N4-C5-C6 -156°; N4-C5-C6-N7 -56°; C5-C6-N7-H19 -62°; C5-C6-C8-N9 180° | 0.0
- 2: C1-C2-N4-C5 -176°; C2-N4-C5-C6 -156°; N4-C5-C6-N7 -55°; C5-C6-N7-H19 -63°; C5-C6-C8-N9 -180° | 0.2
- 3: C1-C2-N4-C5 -180°; C2-N4-C5-C6 -94°; N4-C5-C6-N7 76°; C5-C6-N7-H19 -47°; C5-C6-C8-N9 -42° | 1.1
- 4: C1-C2-N4-C5 -179°; C2-N4-C5-C6 80°; N4-C5-C6-N7 -171°; C5-C6-N7-H19 -167°; C5-C6-C8-N9 -180° | 2.9
- 5: C1-C2-N4-C5 -178°; C2-N4-C5-C6 -79°; N4-C5-C6-N7 -64°; C5-C6-N7-H19 -176°; C5-C6-C8-N9 -53° | 4.9

CC(=O)NC[C@H](N)CS(C)(=O)=O

- 1: C1-C2-N4-C5 -173°; C2-N4-C5-C6 97°; N4-C5-C6-N7 61°; C5-C6-N7-H20 -170°; C5-C6-C8-S9 -165°; hydrogen bond N7-H···O12 2.21 Å | 0.0
- 2: C1-C2-N4-C5 177°; C2-N4-C5-C6 -90°; N4-C5-C6-N7 49°; C5-C6-N7-H20 44°; C5-C6-C8-S9 59°; hydrogen bond N4-H···O11 2.14 Å; hydrogen bond N7-H···O12 2.25 Å | 2.4
- 3: C1-C2-N4-C5 172°; C2-N4-C5-C6 96°; N4-C5-C6-N7 59°; C5-C6-N7-H20 176°; C5-C6-C8-S9 -164° | 4.8
- 4: C1-C2-N4-C5 -179°; C2-N4-C5-C6 -98°; N4-C5-C6-N7 -171°; C5-C6-N7-H20 67°; C5-C6-C8-S9 -161°; hydrogen bond N7-H···O12 2.23 Å | 5.2
- 5: C1-C2-N4-C5 -168°; C2-N4-C5-C6 70°; N4-C5-C6-N7 -160°; C5-C6-N7-H20 67°; C5-C6-C8-S9 -61°; hydrogen bond N4-H···O11 2.15 Å | 6.1

CC(=O)NC[C@H](N)C[N+](=O)[O-]

- 1: C1-C2-N4-C5 -176°; C2-N4-C5-C6 -89°; N4-C5-C6-N7 71°; C5-C6-N7-H19 -23°; C5-C6-C8-N9 -53°; hydrogen bond N7-H···O3 2.17 Å | 0.0
- 2: C1-C2-N4-C5 -177°; C2-N4-C5-C6 97°; N4-C5-C6-N7 60°; C5-C6-N7-H19 79°; C5-C6-C8-N9 -170°; hydrogen bond N7-H···O10 2.29 Å | 1.5
- 3: C1-C2-N4-C5 -179°; C2-N4-C5-C6 79°; N4-C5-C6-N7 -179°; C5-C6-N7-H19 -63°; C5-C6-C8-N9 50° | 1.7
- 4: C1-C2-N4-C5 174°; C2-N4-C5-C6 -86°; N4-C5-C6-N7 41°; C5-C6-N7-H19 43°; C5-C6-C8-N9 66°; hydrogen bond N4-H···O10 2.16 Å; hydrogen bond N7-H···O3 2.22 Å | 5.4
- 5: C1-C2-N4-C5 -174°; C2-N4-C5-C6 -78°; N4-C5-C6-N7 -61°; C5-C6-N7-H19 -64°; C5-C6-C8-N9 51°; hydrogen bond N7-H···O11 2.29 Å | 8.1

CC(=O)OC[C@H](N)CBr

- 1: C1-C2-O4-C5 -180°; C2-O4-C5-C6 -83°; O4-C5-C6-N7 -61°; C5-C6-N7-H16 52°; C5-C6-C8-Br9 63° | 0.0
- 2: C1-C2-O4-C5 179°; C2-O4-C5-C6 178°; O4-C5-C6-N7 -178°; C5-C6-N7-H16 -64°; C5-C6-C8-Br9 63° | 0.0
- 3: C1-C2-O4-C5 -179°; C2-O4-C5-C6 -179°; O4-C5-C6-N7 63°; C5-C6-N7-H16 179°; C5-C6-C8-Br9 -64° | 0.5
- 4: C1-C2-O4-C5 179°; C2-O4-C5-C6 180°; O4-C5-C6-N7 64°; C5-C6-N7-H16 179°; C5-C6-C8-Br9 -175° | 0.5
- 5: C1-C2-O4-C5 178°; C2-O4-C5-C6 100°; O4-C5-C6-N7 61°; C5-C6-N7-H16 -179°; C5-C6-C8-Br9 -174° | 0.6

CC(=O)OC[C@H](N)CC(F)(F)F

- 1: C1-C2-O4-C5 -179°; C2-O4-C5-C6 -180°; O4-C5-C6-N7 -61°; C5-C6-N7-H19 59°; C5-C6-C8-C9 -164° | 0.0
- 2: C1-C2-O4-C5 175°; C2-O4-C5-C6 -96°; O4-C5-C6-N7 60°; C5-C6-N7-H19 51°; C5-C6-C8-C9 -164° | 1.4
- 3: C1-C2-O4-C5 176°; C2-O4-C5-C6 -95°; O4-C5-C6-N7 58°; C5-C6-N7-H19 46°; C5-C6-C8-C9 -80° | 3.3
- 4: C1-C2-O4-C5 -177°; C2-O4-C5-C6 180°; O4-C5-C6-N7 65°; C5-C6-N7-H19 64°; C5-C6-C8-C9 -59° | 3.8
- 5: C1-C2-O4-C5 -179°; C2-O4-C5-C6 -177°; O4-C5-C6-N7 -174°; C5-C6-N7-H19 -69°; C5-C6-C8-C9 -165° | 4.9